Computed bond lengths and angles (gas phase, atoms numbered as in the SMILES, hydrogens last):

O=C(CO)OC(=O)CCCO

bond: length (Å)
O1=C2: 1.195
C2-C3: 1.511
C3-O4: 1.401
C2-O5: 1.380
O5-C6: 1.371
C6=O7: 1.198
C6-C8: 1.503
C8-C9: 1.523
C9-C10: 1.519
C10-O11: 1.421

angle: value (degrees)
O1-C2-C3: 122.6
O1-C2-O5: 117.8
C3-C2-O5: 119.5
C2-C3-O4: 109.8
C2-O5-C6: 122.9
O5-C6-O7: 123.8
O5-C6-C8: 110.2
O7-C6-C8: 125.9
C6-C8-C9: 111.9
C8-C9-C10: 111.7
C9-C10-O11: 112.4

O=C(CO)OC(=O)CCl

bond: length (Å)
O1=C2: 1.199
C2-C3: 1.501
C3-O4: 1.398
C2-O5: 1.359
O5-C6: 1.388
C6=O7: 1.188
C6-C8: 1.511
C8-Cl9: 1.774

angle: value (degrees)
O1-C2-C3: 124.4
O1-C2-O5: 124.3
C3-C2-O5: 111.3
C2-C3-O4: 111.2
C2-O5-C6: 119.8
O5-C6-O7: 119.1
O5-C6-C8: 117.4
O7-C6-C8: 123.4
C6-C8-Cl9: 112.5

O=C(CO)OC(=O)COc1ccccc1

bond: length (Å)
O1=C2: 1.199
C2-C3: 1.501
C3-O4: 1.398
C2-O5: 1.359
O5-C6: 1.388
C6=O7: 1.188
C6-C8: 1.512
C8-O9: 1.406
O9-C10: 1.370
C10:C11: 1.393
C11:C12: 1.385
C12:C13: 1.394
C13:C14: 1.386
C14:C15: 1.395
C15:C10: 1.389

angle: value (degrees)
O1-C2-C3: 124.4
O1-C2-O5: 123.9
C3-C2-O5: 111.6
C2-C3-O4: 111.1
C2-O5-C6: 118.1
O5-C6-O7: 120.0
O5-C6-C8: 116.0
O7-C6-C8: 123.9
C6-C8-O9: 108.9
C8-O9-C10: 116.9
O9-C10-C11: 115.4
O9-C10-C15: 124.0
C11-C10-C15: 120.6
C10-C11-C12: 119.7

O=C(COC(F)(F)F)OC(=O)C[C@H]1CO1

bond: length (Å)
O1=C2: 1.188
C2-C3: 1.517
C3-O4: 1.426
O4-C5: 1.344
C5-F6: 1.319
C5-F7: 1.337
C5-F8: 1.333
C2-O9: 1.383
O9-C10: 1.376
C10=O11: 1.196
C10-C12: 1.499
C12-C13: 1.507
C13-C14: 1.460
C14-O15: 1.433
O15-C13: 1.423

angle: value (degrees)
O1-C2-C3: 122.7
O1-C2-O9: 120.5
C3-C2-O9: 116.8
C2-C3-O4: 113.5
C3-O4-C5: 114.6
O4-C5-F6: 108.1
O4-C5-F7: 112.2
O4-C5-F8: 112.4
F6-C5-F7: 108.7
F6-C5-F8: 108.6
F7-C5-F8: 106.8
C2-O9-C10: 117.9
O9-C10-O11: 122.5
O9-C10-C12: 110.6

O=C(CS)OC(=O)COC(F)(F)F

bond: length (Å)
O1=C2: 1.195
C2-C3: 1.502
C3-S4: 1.800
C2-O5: 1.371
O5-C6: 1.386
C6=O7: 1.187
C6-C8: 1.518
C8-O9: 1.425
O9-C10: 1.346
C10-F11: 1.337
C10-F12: 1.317
C10-F13: 1.333

angle: value (degrees)
O1-C2-C3: 127.2
O1-C2-O5: 122.8
C3-C2-O5: 110.0
C2-C3-S4: 113.8
C2-O5-C6: 117.4
O5-C6-O7: 120.6
O5-C6-C8: 116.3
O7-C6-C8: 123.1
C6-C8-O9: 113.1
C8-O9-C10: 114.6
O9-C10-F11: 112.2
O9-C10-F12: 108.0
O9-C10-F13: 112.2
F11-C10-F12: 108.8